Computed conformers of CCc1nc(OC(F)(F)F)c(OB(O)O)[nH]1 (gas phase, atoms numbered as in the SMILES, hydrogens last, ±0.4 kJ/mol)

conformer	shape	energy above the lowest (kJ/mol)
1	C1-C2-C3-N4 107°; N4-C5-O6-C7 -93°; C5-O6-C7-F8 59°; C5-C11-O12-B13 -179°; C11-O12-B13-O14 -1°; hydrogen bond N16-H···O14 2.11 Å	0.00
2	C1-C2-C3-N4 -71°; N4-C5-O6-C7 -91°; C5-O6-C7-F8 179°; C5-C11-O12-B13 39°; C11-O12-B13-O14 -7°	2.49
3	C1-C2-C3-N4 -81°; N4-C5-O6-C7 93°; C5-O6-C7-F8 -58°; C5-C11-O12-B13 -61°; C11-O12-B13-O14 171°	7.18
4	C1-C2-C3-N4 -70°; N4-C5-O6-C7 96°; C5-O6-C7-F8 62°; C5-C11-O12-B13 -42°; C11-O12-B13-O14 -174°	7.53
5	C1-C2-C3-N4 -102°; N4-C5-O6-C7 -178°; C5-O6-C7-F8 59°; C5-C11-O12-B13 -173°; C11-O12-B13-O14 -2°; hydrogen bond N16-H···O14 2.09 Å	9.62